Computed positions (Å), a relaxed molecule. Atoms in the order of the SMILES, hydrogens last

# CC#CCC(=O)C[C@@H](O)CC#N

23
CC#CCC(=O)C[C@@H](O)CC#N
C 2.65 -3.28 0.81
C 2.36 -1.89 0.49
C 2.12 -0.74 0.22
C 1.82 0.65 -0.10
C 0.42 1.09 0.33
O 0.23 2.21 0.75
C -0.70 0.09 0.17
C -2.09 0.71 0.22
O -2.34 1.35 1.44
C -2.35 1.68 -0.94
C -2.13 1.06 -2.24
N -1.92 0.52 -3.24
H 1.75 -3.89 0.72
H 3.40 -3.68 0.13
H 3.02 -3.37 1.83
H 2.53 1.34 0.36
H 1.87 0.81 -1.18
H -0.60 -0.63 0.99
H -0.55 -0.48 -0.75
H -2.82 -0.10 0.15
H -1.63 1.99 1.57
H -1.69 2.55 -0.85
H -3.37 2.04 -0.88

Bonds of each atom but hydrogen, with their lengths:
C1: C2 1.46, H13 1.09, H14 1.09, H15 1.09
C2: C1 1.46, C3 1.21
C3: C2 1.21, C4 1.46
C4: C3 1.46, C5 1.53, H16 1.09, H17 1.09
C5: C4 1.53, O6 1.21, C7 1.51
O6: C5 1.21
C7: C5 1.51, C8 1.52, H18 1.10, H19 1.09
C8: C7 1.52, O9 1.40, C10 1.53, H20 1.09
O9: C8 1.40, H21 0.96
C10: C8 1.53, C11 1.46, H22 1.10, H23 1.08
C11: C10 1.46, N12 1.16
N12: C11 1.16

Double bond: C5=O6
Triple bonds: C2#C3, C11#N12

Angles: C1–C2–C3 180°, C2–C3–C4 180°, C3–C4–C5 114°, C4–C5–O6 120°, C4–C5–C7 117°, O6–C5–C7 122°, C5–C7–C8 114°, C7–C8–O9 112°, C7–C8–C10 113°, O9–C8–C10 110°, C8–C10–C11 112°, C10–C11–N12 177°